Bonds broken and formed (computed, gas phase, 298.15 K, bond dissociation enthalpies in kJ/mol, ±2 kJ/mol):

CCc1ncc(C(N)=O)cn1 + BrBr → NC(=O)c1cnc(CCBr)nc1 + Br: ΔH -45.7 kJ/mol
  broken: C-H in CCc1ncc(C(N)=O)cn1 427.8, Br-Br in BrBr 192.5
  formed: C-Br in NC(=O)c1cnc(CCBr)nc1 301.3, H-Br in Br 364.7